**Computed conformers (gas phase, atoms numbered as in the SMILES, hydrogens last, machine-learned potential, ±0.4 kJ/mol)**

CC(=O)C/C=C/C=C/C=C\CC#N

| conformer | shape | energy above the lowest (kJ/mol) |
| --- | --- | --- |
| 1 | C1-C2-C4-C5 -170°; C2-C4-C5-C6 128°; C5-C6-C7-C8 180°; C7-C8-C9-C10 178°; C9-C10-C11-C12 122° | 0.00 |
| 2 | C1-C2-C4-C5 166°; C2-C4-C5-C6 -129°; C5-C6-C7-C8 -180°; C7-C8-C9-C10 -180°; C9-C10-C11-C12 118° | 0.26 |
| 3 | C1-C2-C4-C5 85°; C2-C4-C5-C6 -114°; C5-C6-C7-C8 -180°; C7-C8-C9-C10 180°; C9-C10-C11-C12 117° | 0.33 |
| 4 | C1-C2-C4-C5 84°; C2-C4-C5-C6 -114°; C5-C6-C7-C8 179°; C7-C8-C9-C10 -179°; C9-C10-C11-C12 -118° | 0.48 |
| 5 | C1-C2-C4-C5 64°; C2-C4-C5-C6 105°; C5-C6-C7-C8 180°; C7-C8-C9-C10 -180°; C9-C10-C11-C12 -123° | 3.22 |

CC(=O)C/C=C/C=C\C=C\CC#N

| conformer | shape | energy above the lowest (kJ/mol) |
| --- | --- | --- |
| 1 | C1-C2-C4-C5 86°; C2-C4-C5-C6 -114°; C5-C6-C7-C8 179°; C7-C8-C9-C10 -179°; C9-C10-C11-C12 2° | 0.00 |
| 2 | C1-C2-C4-C5 -70°; C2-C4-C5-C6 -110°; C5-C6-C7-C8 179°; C7-C8-C9-C10 180°; C9-C10-C11-C12 -2° | 4.67 |
| 3 | C1-C2-C4-C5 -170°; C2-C4-C5-C6 128°; C5-C6-C7-C8 179°; C7-C8-C9-C10 -179°; C9-C10-C11-C12 124° | 5.38 |
| 4 | C1-C2-C4-C5 -166°; C2-C4-C5-C6 128°; C5-C6-C7-C8 180°; C7-C8-C9-C10 -180°; C9-C10-C11-C12 -120° | 5.62 |
| 5 | C1-C2-C4-C5 71°; C2-C4-C5-C6 106°; C5-C6-C7-C8 -180°; C7-C8-C9-C10 180°; C9-C10-C11-C12 122° | 7.67 |

CC(=O)C\C=C/C=C/C=C/CC(C)=O

| conformer | shape | energy above the lowest (kJ/mol) |
| --- | --- | --- |
| 1 | C1-C2-C4-C5 -67°; C2-C4-C5-C6 -74°; C5-C6-C7-C8 -180°; C7-C8-C9-C10 -179°; C9-C10-C11-C12 -113° | 0.00 |
| 2 | C1-C2-C4-C5 82°; C2-C4-C5-C6 -105°; C5-C6-C7-C8 179°; C7-C8-C9-C10 -179°; C9-C10-C11-C12 115° | 0.43 |
| 3 | C1-C2-C4-C5 -80°; C2-C4-C5-C6 102°; C5-C6-C7-C8 -177°; C7-C8-C9-C10 -179°; C9-C10-C11-C12 -130° | 0.46 |
| 4 | C1-C2-C4-C5 -68°; C2-C4-C5-C6 -74°; C5-C6-C7-C8 -179°; C7-C8-C9-C10 180°; C9-C10-C11-C12 -130° | 0.56 |
| 5 | C1-C2-C4-C5 -81°; C2-C4-C5-C6 104°; C5-C6-C7-C8 -178°; C7-C8-C9-C10 -180°; C9-C10-C11-C12 -110° | 2.47 |

CC(=O)C\C=C/C=C/C=C\CC(C)=O

| conformer | shape | energy above the lowest (kJ/mol) |
| --- | --- | --- |
| 1 | C1-C2-C4-C5 -67°; C2-C4-C5-C6 -76°; C5-C6-C7-C8 -180°; C7-C8-C9-C10 180°; C9-C10-C11-C12 -74° | 0.00 |
| 2 | C1-C2-C4-C5 -70°; C2-C4-C5-C6 -75°; C5-C6-C7-C8 -179°; C7-C8-C9-C10 -179°; C9-C10-C11-C12 -76° | 0.05 |
| 3 | C1-C2-C4-C5 79°; C2-C4-C5-C6 -107°; C5-C6-C7-C8 179°; C7-C8-C9-C10 -178°; C9-C10-C11-C12 -78° | 0.05 |
| 4 | C1-C2-C4-C5 -66°; C2-C4-C5-C6 -74°; C5-C6-C7-C8 -180°; C7-C8-C9-C10 -180°; C9-C10-C11-C12 74° | 0.36 |
| 5 | C1-C2-C4-C5 170°; C2-C4-C5-C6 -144°; C5-C6-C7-C8 179°; C7-C8-C9-C10 179°; C9-C10-C11-C12 77° | 2.53 |